Deprotonation enthalpies (calculated, isolated molecules, 298.15 K, from a machine-learned potential, ±0.6 kcal/mol)

COc1nocc1C(O)(C=O)c1ccc(B(O)O)cc1C(F)F:

ion formed,atom,deprotonation enthalpy (kcal/mol)
COc1nocc1C(O)(C=O)c1ccc(B([O-])O)cc1C(F)F,O,342.2
COc1nocc1C([O-])(C=O)c1ccc(B(O)O)cc1C(F)F,O,349.4

COc1nsnc1NN:

ion formed,atom,deprotonation enthalpy (kcal/mol)
COc1nsnc1[N-]N,N,353.2
COc1nsnc1N[NH-],N,374.0

COc1oc(O)nc1N:

ion formed,atom,deprotonation enthalpy (kcal/mol)
COc1oc([O-])nc1N,O,334.3
COc1oc(O)nc1[NH-],N,365.8

COc1oncc1NC(=O)Nc1ccc(C(N)=O)c(NN)c1:

ion formed,atom,deprotonation enthalpy (kcal/mol)
COc1oncc1[N-]C(=O)Nc1ccc(C(N)=O)c(NN)c1,N,330.0
COc1oncc1NC(=O)[N-]c1ccc(C(N)=O)c(NN)c1,N,331.6
COc1oncc1NC(=O)Nc1ccc(C(N)=O)c([N-]N)c1,N,342.2
COc1oncc1NC(=O)Nc1ccc(C([NH-])=O)c(NN)c1,N,347.9
COc1oncc1NC(=O)Nc1ccc(C(N)=O)c(N[NH-])c1,N,359.3

CP(C)C(=NO)c1[nH]c(C(=O)Oc2ccccc2)nc1Cl:

ion formed,atom,deprotonation enthalpy (kcal/mol)
CP(C)C(=NO)c1[n-]c(C(=O)Oc2ccccc2)nc1Cl,N,327.2

CP(C)C(C(=O)O)C(=O)n1cnc(Br)n1:

ion formed,atom,deprotonation enthalpy (kcal/mol)
CP(C)C(C(=O)[O-])C(=O)n1cnc(Br)n1,O,323.6
CP(C)[C-](C(=O)O)C(=O)n1cnc(Br)n1,C,323.8

CP(C)C(N)C(=O)Nc1ncnc(C#N)n1:

ion formed,atom,deprotonation enthalpy (kcal/mol)
CP(C)C(N)C(=O)[N-]c1ncnc(C#N)n1,N,325.4
CP(C)[C-](N)C(=O)Nc1ncnc(C#N)n1,C,341.6